**Conformers of CS(=O)(=O)CS[C@@H]1CO[C@@H](S(C)(=O)=O)O1, computed (gas phase, atoms numbered as in the SMILES, hydrogens last, ±0.4 kJ/mol)**

{"conformer": "1", "shape": "C1-S2-C5-S6 61°; S2-C5-S6-C7 78°; C5-S6-C7-C8 173°; O9-C10-S11-C12 167°", "delta_e_kj_per_mol": 0.0}
{"conformer": "2", "shape": "C1-S2-C5-S6 -45°; S2-C5-S6-C7 -61°; C5-S6-C7-C8 -151°; O9-C10-S11-C12 167°", "delta_e_kj_per_mol": 0.4}
{"conformer": "3", "shape": "C1-S2-C5-S6 -174°; S2-C5-S6-C7 84°; C5-S6-C7-C8 174°; O9-C10-S11-C12 -58°", "delta_e_kj_per_mol": 6.0}
{"conformer": "4", "shape": "C1-S2-C5-S6 63°; S2-C5-S6-C7 71°; C5-S6-C7-C8 -109°; O9-C10-S11-C12 171°", "delta_e_kj_per_mol": 7.1}
{"conformer": "5", "shape": "C1-S2-C5-S6 175°; S2-C5-S6-C7 -108°; C5-S6-C7-C8 154°; O9-C10-S11-C12 -61°", "delta_e_kj_per_mol": 10.5}